Calculated bond dissociation enthalpy by substituent (isolated molecules, 298.15 K, ±0.6 kcal/mol):

substituent: molecule; product; bond dissociation enthalpy (kcal/mol)
methylsulfonyl: CS(=O)(=O)c1cccc2ccc(C=O)cc12; CS(=O)(=O)c1c[c]cc2ccc(C=O)cc12 + [H]; 113.5
fluoro: O=Cc1ccc2cccc(F)c2c1; O=Cc1ccc2c[c]cc(F)c2c1 + [H]; 113.2
isopropyl: CC(C)c1cccc2ccc(C=O)cc12; CC(C)c1c[c]cc2ccc(C=O)cc12 + [H]; 112.6
ethyl: CCc1cccc2ccc(C=O)cc12; CCc1c[c]cc2ccc(C=O)cc12 + [H]; 112.7
carboxy: O=Cc1ccc2cccc(C(=O)O)c2c1; O=Cc1ccc2c[c]cc(C(=O)O)c2c1 + [H]; 113.4
hydroxy: O=Cc1ccc2cccc(O)c2c1; O=Cc1ccc2c[c]cc(O)c2c1 + [H]; 112.8
phenyl: O=Cc1ccc2cccc(-c3ccccc3)c2c1; O=Cc1ccc2c[c]cc(-c3ccccc3)c2c1 + [H]; 112.8
H: O=Cc1ccc2ccccc2c1; O=Cc1ccc2c[c]ccc2c1 + [H]; 112.8
methoxycarbonyl: COC(=O)c1cccc2ccc(C=O)cc12; COC(=O)c1c[c]cc2ccc(C=O)cc12 + [H]; 113.2
cyano: N#Cc1cccc2ccc(C=O)cc12; N#Cc1c[c]cc2ccc(C=O)cc12 + [H]; 113.7
ethynyl: C#Cc1cccc2ccc(C=O)cc12; C#Cc1c[c]cc2ccc(C=O)cc12 + [H]; 113.1
carbamoyl: NC(=O)c1cccc2ccc(C=O)cc12; NC(=O)c1c[c]cc2ccc(C=O)cc12 + [H]; 113.1
amino: Nc1cccc2ccc(C=O)cc12; Nc1c[c]cc2ccc(C=O)cc12 + [H]; 112.6
acetoxy: CC(=O)Oc1cccc2ccc(C=O)cc12; CC(=O)Oc1c[c]cc2ccc(C=O)cc12 + [H]; 113.2
chloro: O=Cc1ccc2cccc(Cl)c2c1; O=Cc1ccc2c[c]cc(Cl)c2c1 + [H]; 113.2
hydroxymethyl: O=Cc1ccc2cccc(CO)c2c1; O=Cc1ccc2c[c]cc(CO)c2c1 + [H]; 112.9
vinyl: C=Cc1cccc2ccc(C=O)cc12; C=Cc1c[c]cc2ccc(C=O)cc12 + [H]; 112.8
formyl: O=Cc1ccc2cccc(C=O)c2c1; O=Cc1ccc2c[c]cc(C=O)c2c1 + [H]; 113.4
aminomethyl: NCc1cccc2ccc(C=O)cc12; NCc1c[c]cc2ccc(C=O)cc12 + [H]; 112.7
tert-butyl: CC(C)(C)c1cccc2ccc(C=O)cc12; CC(C)(C)c1c[c]cc2ccc(C=O)cc12 + [H]; 112.6

4-fluorophenyl: (4-fluorophenyl)benzene (Fc1ccc(-c2ccccc2)cc1); Fc1ccc(-c2[c]cccc2)cc1 + [H]; 112.5
acetoxy: phenyl acetate (CC(=O)Oc1ccccc1); CC(=O)Oc1[c]cccc1 + [H]; 113.9
cyano: benzonitrile (N#Cc1ccccc1); N#Cc1[c]cccc1 + [H]; 114.5
2-furyl: (2-furyl)benzene (c1ccc(-c2ccco2)cc1); [c]1ccccc1-c1ccco1 + [H]; 112.7
chloro: chlorobenzene (Clc1ccccc1); Clc1[c]cccc1 + [H]; 114.5
nitro: nitrobenzene (O=[N+]([O-])c1ccccc1); O=[N+]([O-])c1[c]cccc1 + [H]; 115.6
2-hydroxyethyl: (2-hydroxyethyl)benzene (OCCc1ccccc1); OCCc1[c]cccc1 + [H]; 112.5
methylsulfonyloxy: methylsulfonyloxybenzene (CS(=O)(=O)Oc1ccccc1); CS(=O)(=O)Oc1[c]cccc1 + [H]; 114.7
peroxycarboxy: peroxycarboxybenzene (O=C(OO)c1ccccc1); O=C(OO)c1[c]cccc1 + [H]; 113.9
dimethoxyphosphoryloxy: dimethoxyphosphoryloxybenzene (COP(=O)(OC)Oc1ccccc1); COP(=O)(OC)Oc1[c]cccc1 + [H]; 115.4
diazomethyl: diazomethylbenzene ([N-]=[N+]=Cc1ccccc1); [N-]=[N+]=Cc1[c]cccc1 + [H]; 113.0
sulfooxy: sulfooxybenzene (O=S(=O)(O)Oc1ccccc1); O=S(=O)(O)Oc1[c]cccc1 + [H]; 115.4
chloromethyl: chloromethylbenzene (ClCc1ccccc1); ClCc1[c]cccc1 + [H]; 113.1
isopropenyl: isopropenylbenzene (C=C(C)c1ccccc1); C=C(C)c1[c]cccc1 + [H]; 111.3
acetyl: acetophenone (CC(=O)c1ccccc1); CC(=O)c1[c]cccc1 + [H]; 111.8
4-chlorophenyl: (4-chlorophenyl)benzene (Clc1ccc(-c2ccccc2)cc1); Clc1ccc(-c2[c]cccc2)cc1 + [H]; 112.5
mercapto: thiophenol (Sc1ccccc1); Sc1[c]cccc1 + [H]; 112.8
methyl: toluene (Cc1ccccc1); Cc1[c]cccc1 + [H]; 112.4
methoxycarbonyl: methoxycarbonylbenzene (COC(=O)c1ccccc1); COC(=O)c1[c]cccc1 + [H]; 113.7
methoxymethyl: methoxymethylbenzene (COCc1ccccc1); COCc1[c]cccc1 + [H]; 112.6

4-cyanophenyl: CP(C)C(Cc1ccc(C#N)cc1)N=O; CP(C)[CH]N=O + [CH2]c1ccc(C#N)cc1; 45.4
H: CC(N=O)P(C)C; [CH3] + CP(C)[CH]N=O; 58.7
propargyl: C#CCCC(N=O)P(C)C; C#CC[CH2] + CP(C)[CH]N=O; 59.2
fluoro: CP(C)C(CF)N=O; CP(C)[CH]N=O + [CH2]F; 59.1
isopropenyl: C=C(C)CC(N=O)P(C)C; [CH2]C(=C)C + CP(C)[CH]N=O; 45.1
difluoromethyl: CP(C)C(CC(F)F)N=O; CP(C)[CH]N=O + [CH2]C(F)F; 59.7
dimethylamino: CN(C)CC(N=O)P(C)C; [CH2]N(C)C + CP(C)[CH]N=O; 49.6
methoxy: COCC(N=O)P(C)C; [CH2]OC + CP(C)[CH]N=O; 54.8